## Computed conformers (isolated molecules, atoms numbered as in the SMILES, hydrogens last, machine-learned potential, ±0.4 kJ/mol)

### N#Cc1c(S)cccc1S

conformer	shape	relative energy (kJ/mol)
1	C3-C4-S5-H11 -3°; C8-C9-S10-H15 178°	0.0
2	C3-C4-S5-H11 0°; C8-C9-S10-H15 0°	4.6
3	C3-C4-S5-H11 180°; C8-C9-S10-H15 0°	10.0

### N#Cc1cccc(C(F)(F)F)c1C1CC1

conformer	shape	relative energy (kJ/mol)
1	C6-C7-C8-F9 -103°; C7-C12-C13-C14 -135°	0.0
2	C6-C7-C8-F9 120°; C7-C12-C13-C14 144°	3.8

### NC(=O)c1c(F)cccc1C(=O)O

conformer	shape	relative energy (kJ/mol)
1	H14-N1-C2-O3 6°; N1-C2-C4-C5 49°; C9-C10-C11-O12 -28°; C10-C11-O13-H19 8°; hydrogen bond O13-H···O3 1.64 Å	0.0
2	H14-N1-C2-O3 -14°; N1-C2-C4-C5 82°; C9-C10-C11-O12 -160°; C10-C11-O13-H19 -179°	3.8
3	H14-N1-C2-O3 -167°; N1-C2-C4-C5 -39°; C9-C10-C11-O12 -51°; C10-C11-O13-H19 178°	4.4
4	H14-N1-C2-O3 -155°; N1-C2-C4-C5 -100°; C9-C10-C11-O12 -23°; C10-C11-O13-H19 -3°	24.1

### NC(=O)c1cccc(C(N)=O)c1C(F)(F)F

conformer	shape	relative energy (kJ/mol)
1	H17-N1-C2-O3 165°; N1-C2-C4-C5 -61°; C7-C8-C9-N10 -122°; C8-C9-N10-H22 -175°; C8-C12-C13-F14 -88°	0.0
2	H17-N1-C2-O3 -11°; N1-C2-C4-C5 120°; C7-C8-C9-N10 -121°; C8-C9-N10-H22 -174°; C8-C12-C13-F14 149°	2.5
3	H17-N1-C2-O3 11°; N1-C2-C4-C5 -62°; C7-C8-C9-N10 60°; C8-C9-N10-H22 174°; C8-C12-C13-F14 148°	7.2

### NC(=O)c1cccc(N)c1Cc1ccccc1

conformer	shape	relative energy (kJ/mol)
1	H18-N1-C2-O3 168°; N1-C2-C4-C5 -45°; C7-C8-N9-H23 -18°; C8-C10-C11-C12 -71°; C10-C11-C12-C13 -51°	0.0
2	H18-N1-C2-O3 169°; N1-C2-C4-C5 -44°; C7-C8-N9-H23 147°; C8-C10-C11-C12 69°; C10-C11-C12-C13 43°	5.2
3	H18-N1-C2-O3 168°; N1-C2-C4-C5 138°; C7-C8-N9-H23 -144°; C8-C10-C11-C12 -81°; C10-C11-C12-C13 -5°	5.3
4	H18-N1-C2-O3 163°; N1-C2-C4-C5 -48°; C7-C8-N9-H23 -22°; C8-C10-C11-C12 104°; C10-C11-C12-C13 -60°	8.5

### NCc1cccc(C(F)(F)F)c1-c1ccccc1

conformer	shape	relative energy (kJ/mol)
1	H19-N1-C2-C3 -65°; N1-C2-C3-C4 -102°; C6-C7-C8-F9 -126°; C7-C12-C13-C14 80°	0.0
2	H19-N1-C2-C3 -72°; N1-C2-C3-C4 -16°; C6-C7-C8-F9 -127°; C7-C12-C13-C14 -102°	1.3